**Electron affinities of radicals, computed (isolated molecules, 298.15 K, ±0.02 eV)**

radical	anion	electron affinity (eV)
[C]#CC(CF)CCCc1ccccc1	[C-]#CC(CF)CCCc1ccccc1	3.352
[CH2]S(=O)(=O)c1coc(N(C)C)n1	[CH2-]S(=O)(=O)c1coc(N(C)C)n1	2.320
N#C[CH]OCC(N)=O	N#C[CH-]OCC(N)=O	1.770
N#CCO[CH]C(N)=O	N#CCO[CH-]C(N)=O	1.777
N#CCOCC([NH])=O	N#CCOCC([NH-])=O	3.449
C=CC([S])OC=CO	C=CC([S-])OC=CO	2.888